Computed bond dissociation enthalpy by substituent (isolated molecules, 298.15 K, machine-learned potential, ±0.5 kcal/mol)

{"substituent": "formyl", "molecule": "O=CCNCCc1ccccc1", "product": "O=C[CH]NCCc1ccccc1 + [H]", "bond_dissociation_enthalpy_kcal_per_mol": 72.4}
{"substituent": "nitro", "molecule": "O=[N+]([O-])CNCCc1ccccc1", "product": "O=[N+]([O-])[CH]NCCc1ccccc1 + [H]", "bond_dissociation_enthalpy_kcal_per_mol": 82.9}
{"substituent": "carbamoyl", "molecule": "NC(=O)CNCCc1ccccc1", "product": "NC(=O)[CH]NCCc1ccccc1 + [H]", "bond_dissociation_enthalpy_kcal_per_mol": 86.5}
{"substituent": "methylthio", "molecule": "CSCNCCc1ccccc1", "product": "CS[CH]NCCc1ccccc1 + [H]", "bond_dissociation_enthalpy_kcal_per_mol": 89.8}
{"substituent": "aminomethyl", "molecule": "NCCNCCc1ccccc1", "product": "NC[CH]NCCc1ccccc1 + [H]", "bond_dissociation_enthalpy_kcal_per_mol": 90.3}
{"substituent": "amino", "molecule": "NCNCCc1ccccc1", "product": "N[CH]NCCc1ccccc1 + [H]", "bond_dissociation_enthalpy_kcal_per_mol": 92.1}
{"substituent": "hydroxymethyl", "molecule": "OCCNCCc1ccccc1", "product": "OC[CH]NCCc1ccccc1 + [H]", "bond_dissociation_enthalpy_kcal_per_mol": 92.9}
{"substituent": "bromo", "molecule": "BrCNCCc1ccccc1", "product": "Br[CH]NCCc1ccccc1 + [H]", "bond_dissociation_enthalpy_kcal_per_mol": 97.4}